**Computed reaction energies (gas phase, 298.15 K, ±0.6 kcal/mol)**

reaction: reaction enthalpy (kcal/mol), Gibbs energy of reaction (kcal/mol), log10 K
Nc1nnc(C(=O)O)s1 + C = Cc1nnc(N)s1 + O=CO: 5.5, 3.0, -2.2
Nc1nnc(C(=O)O)s1 + CN = CNC(=O)c1nnc(N)s1 + O: -11.0, -10.8, 7.9
Nc1nnc(C(Cl)Cl)[nH]1 + C = Cc1nnc(N)[nH]1 + ClCCl: 2.2, 0.2, -0.2
Nc1nnc(C(Cl)Cl)[nH]1 + O = Nc1nnc(C(O)Cl)[nH]1 + Cl: -2.7, -2.0, 1.5